**Computed dissociation curves (gas phase, molecules kept rigid in the shapes that they have in contact, zero with the same shapes far apart, ±0.004 eV)**

CC[C@@H](Br)C#N and acetic acid, CC(=O)O, N···H:

distance (Å)  energy (eV)
1.54          -0.155
1.74          -0.342
1.94          -0.383
2.14          -0.361
2.34          -0.317
2.64          -0.246
2.94          -0.186
3.44          -0.117
3.94          -0.076
4.94          -0.036
5.94          -0.019
7.94          -0.008

C[P@@H]NC(C)=O and formaldehyde, C=O, H···O:

distance (Å)  energy (eV)
1.63          -0.096
1.83          -0.242
2.03          -0.274
2.23          -0.257
2.43          -0.225
2.73          -0.173
3.03          -0.131
3.53          -0.083
4.03          -0.055
5.03          -0.027
6.03          -0.015
8.03          -0.007

pyridine, c1ccncc1 and hydrazine, NN, N···H:

distance (Å)  energy (eV)
1.80          -0.078
2.00          -0.205
2.20          -0.233
2.40          -0.218
2.60          -0.188
2.90          -0.140
3.20          -0.101
3.70          -0.058
4.20          -0.034
5.20          -0.012
6.20          -0.005
8.20          -0.001

c1cnc[nH]1 and nitrogen, N#N, C···N:

distance (Å)  energy (eV)
2.93          -0.023
3.13          -0.059
3.33          -0.067
3.53          -0.062
3.73          -0.054
4.03          -0.041
4.33          -0.031
4.83          -0.018
5.33          -0.011
6.33          -0.005
7.33          -0.002
9.33          -0.001

FCO[SiH3] and hydrogen cyanide, C#N, O···H:

distance (Å)  energy (eV)
1.67          -0.042
1.87          -0.145
2.07          -0.167
2.27          -0.156
2.47          -0.135
2.77          -0.100
3.07          -0.073
3.57          -0.044
4.07          -0.027
5.07          -0.013
6.07          -0.006
8.07          -0.002

acetic acid, CC(=O)O and fluoromethane, CF, H···F:

distance (Å)  energy (eV)
1.43          -0.042
1.63          -0.253
1.83          -0.296
2.03          -0.274
2.23          -0.234
2.53          -0.174
2.83          -0.127
3.33          -0.076
3.83          -0.048
4.83          -0.022
5.83          -0.011
7.83          -0.004